Tautomers (calculated, gas phase, 298.15 K, ±0.7 kcal/mol):

tautomer A: tautomer B; ΔH (A to B) (kcal/mol); ΔG (A to B) (kcal/mol)
OC=C(O)C1C=C(NC(O)=C2CC2)C(Cl)=N1: O=CC(O)c1cc(NC(=O)C2CC2)c(Cl)[nH]1; -49.6; -49.3
O=C(CO)c1cc(NC(=O)C2CC2)c(Cl)[nH]1: O=CC(O)c1cc(NC(=O)C2CC2)c(Cl)[nH]1; 4.3; 4.8
O=C(NC1=CC(C(=O)CO)N=C1Cl)C1CC1: O=CC(O)c1cc(NC(=O)C2CC2)c(Cl)[nH]1; -9.1; -9.5
O=CC(OCCF)=C(O)c1cnnnc1: O=CC(OCCF)C(=O)c1cnnnc1; 4.3; 3.6
O=C(C(=CO)OCCF)c1cnnnc1: O=CC(OCCF)C(=O)c1cnnnc1; 2.9; 2.4